Conformers (calculated, isolated molecules, atoms numbered as in the SMILES, hydrogens last, ±0.4 kJ/mol)

**C=CCc1ccc(CCO)s1**

{"conformer": "1", "shape": "C1-C2-C3-C4 119°; C2-C3-C4-C5 127°; C6-C7-C8-C9 -97°; C7-C8-C9-O10 61°; C8-C9-O10-H23 -54°", "delta_e_kj_per_mol": 0.0}
{"conformer": "2", "shape": "C1-C2-C3-C4 121°; C2-C3-C4-C5 127°; C6-C7-C8-C9 94°; C7-C8-C9-O10 -61°; C8-C9-O10-H23 56°", "delta_e_kj_per_mol": 0.0}
{"conformer": "3", "shape": "C1-C2-C3-C4 -4°; C2-C3-C4-C5 95°; C6-C7-C8-C9 93°; C7-C8-C9-O10 -61°; C8-C9-O10-H23 55°", "delta_e_kj_per_mol": 0.8}
{"conformer": "4", "shape": "C1-C2-C3-C4 -118°; C2-C3-C4-C5 26°; C6-C7-C8-C9 -95°; C7-C8-C9-O10 61°; C8-C9-O10-H23 -54°", "delta_e_kj_per_mol": 1.2}
{"conformer": "5", "shape": "C1-C2-C3-C4 -5°; C2-C3-C4-C5 93°; C6-C7-C8-C9 -96°; C7-C8-C9-O10 -66°; C8-C9-O10-H23 62°", "delta_e_kj_per_mol": 2.8}

**CS(=O)(=O)[C@@H]1[C@@H]2CSN[C@@H]2C[C@@H]1C(F)F**

{"conformer": "1", "shape": "C1-S2-C5-C6 -59°; C11-C12-C13-F14 66°", "delta_e_kj_per_mol": 0.0}
{"conformer": "2", "shape": "C1-S2-C5-C6 -158°; C11-C12-C13-F14 53°", "delta_e_kj_per_mol": 2.8}
{"conformer": "3", "shape": "C1-S2-C5-C6 -59°; C11-C12-C13-F14 -50°", "delta_e_kj_per_mol": 8.4}
{"conformer": "4", "shape": "C1-S2-C5-C6 179°; C11-C12-C13-F14 -170°; hydrogen bond N9-H···O4 2.20 Å", "delta_e_kj_per_mol": 11.8}
{"conformer": "5", "shape": "C1-S2-C5-C6 -159°; C11-C12-C13-F14 53°", "delta_e_kj_per_mol": 14.6}

**CS(=O)(=O)[C@@H]1[C@H]2CSN[C@@H]2C[C@@H]1C(F)F**

{"conformer": "1", "shape": "C1-S2-C5-C6 -164°; C11-C12-C13-F14 53°", "delta_e_kj_per_mol": 0.0}
{"conformer": "2", "shape": "C1-S2-C5-C6 40°; C11-C12-C13-F14 -59°", "delta_e_kj_per_mol": 0.9}
{"conformer": "3", "shape": "C1-S2-C5-C6 -75°; C11-C12-C13-F14 -52°", "delta_e_kj_per_mol": 2.6}
{"conformer": "4", "shape": "C1-S2-C5-C6 -175°; C11-C12-C13-F14 -51°", "delta_e_kj_per_mol": 8.0}
{"conformer": "5", "shape": "C1-S2-C5-C6 42°; C11-C12-C13-F14 58°", "delta_e_kj_per_mol": 15.3}